Calculated tautomers (isolated molecules, 298.15 K, ±0.03 eV)

tautomer A: tautomer B | ΔH (A to B) (eV) | ΔG (A to B) (eV)
CC(O)=CNS(=O)(=O)c1cccc(C(C)(C)C)c1: CC(=O)CNS(=O)(=O)c1cccc(C(C)(C)C)c1 | -0.286 | -0.312
C=C(O)CNS(=O)(=O)c1cccc(C(C)(C)C)c1: CC(=O)CNS(=O)(=O)c1cccc(C(C)(C)C)c1 | -0.568 | -0.582